# Computed enthalpies of isomers of C7H8N2O (gas phase, 298.15 K, from a machine-learned potential, ±0.5 kcal/mol)

{"isomer": "Oc1nccc(C2CC2)n1", "enthalpy_above_the_lowest_of_these_kcal_per_mol": 0.0}
{"isomer": "CC(C)c1coc(C#N)n1", "enthalpy_above_the_lowest_of_these_kcal_per_mol": 8.1}
{"isomer": "C#Cc1nc(N(C)C)co1", "enthalpy_above_the_lowest_of_these_kcal_per_mol": 51.8}